Calculated forces (±0.009 eV/Å), one bond to hydrogen stretched or pressed. Atoms in the order of the SMILES, hydrogens last

molecule                        bond     relaxed length (Å)  length (Å)  force on H, away from its neighbour (eV/Å)  energy above the relaxed shape (eV)
CC(=O)O/C=C/C=C/C=C\[C@@H]1CO1  C12–H25  1.083               0.997       3.806                                       0.151
FC(F)/C=C/C=N/C(F)F             C5–H13   1.081               1.405       -4.880                                      1.063